Computed positions (Å), displacements from the relaxed shape (Å), forces (kJ/mol/Å, ±0.9) and work on the way back, half of force times distance (kJ/mol), distorted molecules. Atoms in the order of the SMILES, hydrogens last

CS/C=C/C=C\C=C/CC#N

atom x y z dx dy dz Fx Fy Fz work
C1 2.931 -2.842 3.454 0.038 -0.002 0.013 -85.7 87.8 -128.0 2.5
S2 1.426 -1.807 3.363 0.006 0.001 0.009 22.6 -6.2 0.8 -0.1
C3 1.616 -1.132 1.771 -0.014 -0.006 0.003 -157.7 62.8 -37.9 -0.9
C4 0.591 -0.552 1.060 -0.036 0.035 0.008 238.6 -48.6 -0.9 5.1
C5 0.862 0.081 -0.234 0.002 0.038 -0.007 58.7 -72.4 83.1 1.6
C6 -0.080 0.630 -1.014 -0.010 0.018 0.014 85.8 48.5 -161.3 1.1
C7 -1.476 0.686 -0.717 0.006 -0.026 0.009 -66.1 71.7 -38.8 1.3
C8 -2.441 1.213 -1.489 -0.006 -0.012 0.034 58.9 51.6 -149.1 3.0
C9 -2.208 1.798 -2.916 0.010 0.022 -0.011 -129.5 -57.4 72.5 1.7
C10 -2.774 3.149 -3.066 0.033 0.038 -0.016 226.4 -518.9 67.3 6.7
N11 -3.287 4.133 -3.161 -0.003 -0.025 -0.008 -236.2 486.5 -49.2 5.5
H12 3.809 -2.215 3.350 0.019 0.021 0.020 10.0 -15.1 -1.7 0.1
H13 2.833 -3.599 2.687 -0.032 0.021 0.004 33.8 -6.8 -16.8 0.6
H14 2.880 -3.309 4.389 -0.017 -0.010 -0.037 14.2 -56.7 137.0 2.4
H15 2.604 -1.112 1.378 -0.042 -0.002 -0.009 69.4 -3.4 -25.2 1.3
H16 -0.376 -0.592 1.479 0.004 0.034 0.031 -96.0 8.6 19.8 -0.3
H17 1.918 0.036 -0.582 0.030 -0.007 -0.010 -87.7 15.8 27.9 1.5
H18 0.277 1.043 -1.991 -0.002 0.017 -0.025 -45.6 -36.2 93.8 1.4
H19 -1.811 0.360 0.236 -0.002 0.022 0.001 -7.2 -42.9 65.3 0.4
H20 -3.463 1.222 -1.161 -0.006 -0.022 0.007 -22.2 1.0 15.2 -0.1
H21 -2.714 1.146 -3.662 -0.025 0.018 -0.014 31.4 38.1 41.4 0.3
H22 -1.178 1.846 -3.168 -0.015 0.006 -0.010 84.1 -7.9 -15.2 0.6

Sum of the work: 36.1 kJ/mol. Energy above the relaxed shape: 36.6 kJ/mol

O=CCC(=O)O/N=C\[C@@H]1CO1

atom x y z dx dy dz Fx Fy Fz work
O1 0.315 1.352 2.316 0.159 -0.051 -0.062 -134.3 -128.3 -19.2 6.8
C2 -0.056 2.283 1.655 -0.125 -0.080 -0.002 485.1 259.9 237.1 41.0
C3 -0.888 2.488 0.534 0.023 0.009 0.018 -919.2 -92.1 477.0 6.7
C4 -1.764 1.250 0.347 -0.071 0.037 0.052 92.3 -274.7 -151.6 12.3
O5 -2.903 0.969 0.510 -0.051 -0.109 -0.037 -151.9 182.4 102.9 8.0
O6 -1.139 0.087 -0.133 -0.111 -0.054 0.099 315.9 117.6 -89.1 25.1
N7 0.356 0.402 -0.548 0.026 -0.004 -0.023 -255.7 153.8 177.9 5.7
C8 0.978 -0.634 -0.827 0.065 0.031 0.069 -78.6 -220.4 -189.6 12.5
C9 0.390 -2.006 -1.121 0.062 0.006 -0.102 -208.3 346.4 608.6 36.5
C10 1.223 -3.164 -0.536 0.124 -0.005 -0.014 -634.5 -274.9 6.1 38.7
O11 0.982 -2.823 -1.865 -0.063 0.048 0.048 445.5 -366.4 -554.4 36.1
H12 0.578 3.211 1.863 -0.130 -0.038 0.055 -86.8 -15.2 -17.0 -5.5
H13 -0.438 2.658 -0.278 -0.073 -0.117 0.100 370.4 157.7 -581.6 51.8
H14 -1.727 3.361 0.763 -0.097 0.099 0.002 231.8 -186.0 -45.1 20.5
H15 1.983 -0.439 -1.128 0.024 0.108 0.018 79.5 -7.2 -8.7 -0.5
H16 -0.687 -2.089 -1.071 0.061 -0.004 -0.002 -14.3 35.2 20.0 0.5
H17 2.138 -3.063 -0.094 0.078 -0.078 -0.040 218.0 38.3 64.2 -5.7
H18 0.482 -4.144 -0.253 -0.079 -0.100 -0.044 245.2 273.9 -37.4 22.6

Sum of the work: 313.0 kJ/mol. Energy above the relaxed shape: 311.8 kJ/mol